Proton affinities of CC(C(=O)O)c1ccc(C(F)(F)F)cc1 (calculated, gas phase, 298.15 K, from a machine-learned potential, ±0.6 kcal/mol)

| ion formed | atom | proton affinity (kcal/mol) |
| --- | --- | --- |
| CC(C(O)=[OH+])c1ccc(C(F)(F)F)cc1 | O | 193.6 |